# Bonds broken and formed, computed (gas phase, 298.15 K, bond dissociation enthalpies in kJ/mol, from a machine-learned potential, ±3 kJ/mol)

O=C(NCC(F)(F)F)c1cccc(C2CC2)c1 + hydrogen, [H][H] → CNC(=O)c1cccc(C2CC2)c1 + fluoroform, FC(F)F
Broken: C-C in O=C(NCC(F)(F)F)c1cccc(C2CC2)c1 386, H-H in hydrogen, [H][H] 435
Formed: C-H in CNC(=O)c1cccc(C2CC2)c1 390, C-H in fluoroform, FC(F)F 446
ΔH = 821 - 836 = -15 kJ/mol

O=C(NCC(F)(F)F)c1cccc(CO)c1 + chlorine, ClCl → OCCl + O=C(NCC(F)(F)F)c1cccc(Cl)c1
Broken: C-C in O=C(NCC(F)(F)F)c1cccc(CO)c1 417, Cl-Cl in chlorine, ClCl 242
Formed: C-Cl in OCCl 348, C-Cl in O=C(NCC(F)(F)F)c1cccc(Cl)c1 404
ΔH = 659 - 752 = -93 kJ/mol

O=C(NCC1CC1)c1cccc(Br)c1 + water, O → hydroxycyclopropane, OC1CC1 + CNC(=O)c1cccc(Br)c1
Broken: C-C in O=C(NCC1CC1)c1cccc(Br)c1 387, O-H in water, O 496
Formed: C-O in hydroxycyclopropane, OC1CC1 430, C-H in CNC(=O)c1cccc(Br)c1 391
ΔH = 883 - 821 = 62 kJ/mol

O=C(NCC1CC1)c1cccc(CO)c1 + water, O → O=C(NCO)c1cccc(CO)c1 + cyclopropane, C1CC1
Broken: C-C in O=C(NCC1CC1)c1cccc(CO)c1 385, O-H in water, O 496
Formed: C-O in O=C(NCO)c1cccc(CO)c1 388, C-H in cyclopropane, C1CC1 455
ΔH = 881 - 843 = 38 kJ/mol

O=C(NCC1CC1)c1cccc(O)c1 + water, O → hydroxycyclopropane, OC1CC1 + CNC(=O)c1cccc(O)c1
Broken: C-C in O=C(NCC1CC1)c1cccc(O)c1 386, O-H in water, O 496
Formed: C-O in hydroxycyclopropane, OC1CC1 430, C-H in CNC(=O)c1cccc(O)c1 390
ΔH = 882 - 820 = 62 kJ/mol

O=C(NCC1CC1)c1cccc(S)c1 + hydrogen, [H][H] → cyclopropane, C1CC1 + CNC(=O)c1cccc(S)c1
Broken: C-C in O=C(NCC1CC1)c1cccc(S)c1 386, H-H in hydrogen, [H][H] 435
Formed: C-H in cyclopropane, C1CC1 455, C-H in CNC(=O)c1cccc(S)c1 391
ΔH = 821 - 846 = -25 kJ/mol